Computed conformers of C=CC/C=C(/C)OC(F)(F)F (gas phase, atoms numbered as in the SMILES, hydrogens last, ±0.4 kJ/mol)

| conformer | shape | relative energy (kJ/mol) |
| --- | --- | --- |
| 1 | C1-C2-C3-C4 117°; C2-C3-C4-C5 118°; C4-C5-O7-C8 -130°; C5-O7-C8-F9 44° | 0.0 |
| 2 | C1-C2-C3-C4 117°; C2-C3-C4-C5 114°; C4-C5-O7-C8 132°; C5-O7-C8-F9 78° | 0.1 |
| 3 | C1-C2-C3-C4 -11°; C2-C3-C4-C5 114°; C4-C5-O7-C8 -130°; C5-O7-C8-F9 -78° | 0.2 |
| 4 | C1-C2-C3-C4 -9°; C2-C3-C4-C5 115°; C4-C5-O7-C8 128°; C5-O7-C8-F9 76° | 0.6 |
| 5 | C1-C2-C3-C4 119°; C2-C3-C4-C5 -130°; C4-C5-O7-C8 -95°; C5-O7-C8-F9 180° | 1.4 |